## Heats of reaction, calculated (gas phase, 298.15 K, from a machine-learned potential, ±3 kJ/mol)

| reaction | type | heat of reaction (kJ/mol) | Gibbs energy of reaction (kJ/mol) |
| --- | --- | --- | --- |
| CP(C)C(=O)C=O + hydrogen, [H][H] ⇌ CP(C)C(O)C=O | hydrogenation of the C=O bond | -94.4 | -54.7 |
| CP(C)C(=O)C=O + hydroxylamine, NO ⇌ CP(C)C(=O)C=NO + water, O | oxime formation | -69.6 | -62.3 |
| CP(C)C(=O)C=O + hydrogen peroxide, OO ⇌ CP(C)C(=O)C(=O)O + water, O | oxidation of the C(=O)-H group with hydrogen peroxide | -369.3 | -361.8 |
| CP(C)C(=O)C=O + water, O ⇌ CP(C)C(=O)C(O)O | hydration of the carbonyl group | -42.0 | 6.6 |
| CS(=O)(=O)C(=O)C(=O)Cl + water, O ⇌ CS(=O)(=O)C(=O)C(=O)O + hydrogen chloride, Cl | hydrolysis of the acyl chloride | -42.7 | -39.6 |
| CS(=O)(=O)C(=O)C(=O)Cl + methane, C ⇌ CC(=O)S(C)(=O)=O + O=CCl | exchange of groups with methane | -32.1 | -43.0 |
| CS(=O)(=O)C(=O)C(=O)Cl + methane, C ⇌ acetyl chloride, CC(=O)Cl + CS(=O)(=O)C=O | exchange of groups with methane | -24.3 | -35.3 |
| CS(=O)(=O)C(=O)C(=O)Cl + chlorine, ClCl ⇌ O=C(Cl)C(=O)S(=O)(=O)CCl + hydrogen chloride, Cl | chlorination of a saturated carbon | -86.9 | -83.6 |
| CS(=O)(=O)C(=O)C(=O)c1ccc(F)cc1 + nitric acid, O[N+](=O)[O-] ⇌ CS(=O)(=O)C(=O)C(=O)c1ccc(F)cc1[N+](=O)[O-] + water, O | nitration of the aromatic ring with nitric acid | -100.7 | -91.1 |
| CS(=O)(=O)C(=O)C(=O)c1ccc(F)cc1 + nitric acid, O[N+](=O)[O-] ⇌ CS(=O)(=O)C(=O)C(=O)c1ccc(F)c([N+](=O)[O-])c1 + water, O | nitration of the aromatic ring with nitric acid | -86.6 | -80.0 |
| CS(=O)(=O)C(=O)C(=O)c1ccc(F)cc1 + hydrogen cyanide, C#N ⇌ CS(=O)(=O)C(=O)C(O)(C#N)c1ccc(F)cc1 | addition of hydrogen cyanide to the carbonyl group | -41.3 | 7.4 |
| CS(=O)(=O)C(=O)C(=O)c1ccc(F)cc1 + methane, C ⇌ CS(=O)(=O)C(=O)C=O + Cc1ccc(F)cc1 | exchange of groups with methane | 48.9 | 34.4 |
| CS(=O)(=O)C(=O)C(=O)c1cccs1 + chlorine, ClCl ⇌ CS(=O)(=O)C(=O)C(=O)c1ccc(Cl)s1 + hydrogen chloride, Cl | chlorination of the aromatic ring | -104.7 | -102.3 |
| CS(=O)(=O)C(=O)C(=O)c1cccs1 + hydrogen cyanide, C#N ⇌ CS(=O)(=O)C(=O)C(O)(C#N)c1cccs1 | addition of hydrogen cyanide to the carbonyl group | -33.7 | 15.1 |
| CS(=O)(=O)C(=O)C(=O)c1cccs1 + methane, C ⇌ CC(=O)S(C)(=O)=O + 2-formylthiophene, O=Cc1cccs1 | exchange of groups with methane | -17.4 | -29.5 |
| CS(=O)(=O)C(=O)C(=O)c1cccs1 + nitric acid, O[N+](=O)[O-] ⇌ CS(=O)(=O)C(=O)C(=O)c1ccc([N+](=O)[O-])s1 + water, O | nitration of the aromatic ring with nitric acid | -97.0 | -91.4 |
| CS(=O)(=O)C(=O)C(=O)c1ccncc1 + nitric acid, O[N+](=O)[O-] ⇌ CS(=O)(=O)C(=O)C(=O)c1ccnc([N+](=O)[O-])c1 + water, O | nitration of the aromatic ring with nitric acid | -110.0 | -103.5 |
| CS(=O)(=O)C(=O)C(=O)c1ccncc1 + chlorine, ClCl ⇌ CS(=O)(=O)C(=O)C(=O)c1ccnc(Cl)c1 + hydrogen chloride, Cl | chlorination of the aromatic ring | -123.8 | -120.7 |
| CS(=O)(=O)C(=O)C(=O)c1ccncc1 + methane, C ⇌ CC(=O)c1ccncc1 + CS(=O)(=O)C=O | exchange of groups with methane | -7.5 | -18.5 |
| CS(=O)(=O)C(=O)C(=O)c1ccncc1 + hydroxylamine, NO ⇌ CS(=O)(=O)C(=O)C(=NO)c1ccncc1 + water, O | oxime formation | -65.7 | -56.3 |
| CS(=O)(=O)C(=O)C=O + hydroxylamine, NO ⇌ CS(=O)(=O)C(=O)C=NO + water, O | oxime formation | -78.6 | -72.5 |
| CS(=O)(=O)C(=O)C=O + chlorine, ClCl ⇌ O=CC(=O)S(=O)(=O)CCl + hydrogen chloride, Cl | chlorination of a saturated carbon | -89.3 | -86.4 |
| CS(=O)(=O)C(=O)C=O + methanol, CO ⇌ COC(O)C(=O)S(C)(=O)=O | addition of methanol to the carbonyl group | -77.7 | -22.4 |
| CS(=O)(=O)C(=O)C=O + methylamine, CN ⇌ CN=CC(=O)S(C)(=O)=O + water, O | imine formation with methylamine | -44.8 | -39.8 |
| CS(=O)C(=O)C(=O)Cl + methane, C ⇌ CC(=O)S(C)=O + O=CCl | exchange of groups with methane | -24.4 | -32.8 |
| CS(=O)C(=O)C(=O)Cl + chlorine, ClCl ⇌ O=C(Cl)C(=O)S(=O)CCl + hydrogen chloride, Cl | chlorination of a saturated carbon | -100.8 | -95.9 |
| CS(=O)C(=O)C(=O)Cl + water, O ⇌ CS(=O)C(=O)C(=O)O + hydrogen chloride, Cl | hydrolysis of the acyl chloride | -55.3 | -48.9 |
| CS(=O)C(=O)C(=O)Cl + methane, C ⇌ acetyl chloride, CC(=O)Cl + CS(=O)C=O | exchange of groups with methane | -18.7 | -28.3 |
| CSC(=O)C(=O)B(O)O + methane, C ⇌ CC(=O)B(O)O + CSC=O | exchange of groups with methane | 17.4 | 5.0 |
| CSC(=O)C(=O)B(O)O + methane, C ⇌ CSC(C)=O + O=CB(O)O | exchange of groups with methane | 22.8 | 9.2 |
| CSC(=O)C(=O)B(O)O + hydrogen cyanide, C#N ⇌ CSC(=O)C(O)(C#N)B(O)O | addition of hydrogen cyanide to the carbonyl group | -62.9 | -16.2 |
| CSC(=O)C(=O)B(O)O + chlorine, ClCl ⇌ O=C(SCCl)C(=O)B(O)O + hydrogen chloride, Cl | chlorination of a saturated carbon | -100.7 | -97.5 |